## Computed heats of reaction (isolated molecules, 298.15 K, ±3 kJ/mol)

reaction: type; reaction enthalpy (kJ/mol); ΔG (kJ/mol)
CC(=O)NCBr + methane (C) = ethane (CC) + O=CNCBr: exchange of groups with methane; 43.1; 42.3
CC(=O)NCBr + hydrogen chloride (Cl) = CC(=O)NCCl + hydrogen bromide (Br): exchange of bromine for chlorine; 13.7; 16.9
CC(=O)NCBr + chlorine (ClCl) = O=C(CCl)NCBr + hydrogen chloride (Cl): chlorination of a saturated carbon; -109.8; -105.2
CC(=O)NCBr + water (O) = acetic acid (CC(=O)O) + NCBr: hydrolysis of the C(=O)-N bond; 4.9; 1.1
CC(=O)NCC(=O)NCC#N + chlorine (ClCl) = CC(=O)NC(Cl)C(=O)NCC#N + hydrogen chloride (Cl): chlorination of a saturated carbon; -105.3; -102.4
CC(=O)NCC(=O)NCC#N + water (O) = CC(=O)NCC(=O)O + N#CCN: hydrolysis of the C(=O)-N bond; 25.6; 15.8
CC(=O)NCC(=O)NCC#N + methane (C) = ethane (CC) + N#CCNC(=O)CNC=O: exchange of groups with methane; 40.9; 39.4
CC(=O)NCC(=O)NCC#N + chlorine (ClCl) = CC(=O)NCC(=O)NC(Cl)C#N + hydrogen chloride (Cl): chlorination of a saturated carbon; -104.7; -101.8